Isomers of C8H11BrO3, calculated (isolated molecules, 298.15 K, machine-learned potential, ±0.9 kJ/mol)

{"isomer": "COC(=O)[C@@H]1C[C@@H](Br)CCC1=O", "delta_h_relative_to_the_lowest_isomer_listed_kj_per_mol": 0}
{"isomer": "COC(=O)[C@@H]1C[C@H](Br)CCC1=O", "delta_h_relative_to_the_lowest_isomer_listed_kj_per_mol": 5}